Computed electron affinities of radicals (isolated molecules, 298.15 K, machine-learned potential, ±1.8 kJ/mol):

radical: anion; electron affinity (kJ/mol)
COC(=O)O[CH]C#N: COC(=O)O[CH-]C#N; 167.4
[O]C(=O)C1C2CC21: O=C([O-])C1C2CC21; 337.0
O=C(O)[C]1C2CC12: O=C(O)[C-]1C2CC12; 136.4
[C]#CCON=O: [C-]#CCON=O; 330.9